Proton affinities (computed, isolated molecules, 298.15 K, ±2 kJ/mol):

CC(O)C(=O)OCCN

ion formed: atom, proton affinity (kJ/mol)
CC(O)C(=O)OCC[NH3+]: N, 925

CP(C)c1nc[nH]n1

C[PH+](C)c1nc[nH]n1: P, 949
CP(C)c1n[nH]c[nH+]1: N, 921
CP(C)c1nc[nH][nH+]1: N, 880

C1CCC2SCSC2C1

C1CCC2[SH+]CSC2C1: S, 847

NC(CO)C(=O)NCO

[NH3+]C(CO)C(=O)NCO: N, 917
NC(CO)C(=[OH+])NCO: O, 910

CC(=O)NCCCBr

CC(=[OH+])NCCCBr: O, 903

C#CCCC(S)CC=O

C#CCCC([SH2+])CC=O: S, 831
C#CCCC(S)CC=[OH+]: O, 821

C#CC1CCN(SC)C1

C#CC1CC[NH+](SC)C1: N, 929
C#CC1CCN([SH+]C)C1: S, 863

CSc1[nH]ccc1F

C[SH+]c1[nH]ccc1F: S, 824

c1cc2conc2nn1

c1cc2conc2[nH+]n1: N, 884
c1cc2conc2n[nH+]1: N, 884
c1cc2co[nH+]c2nn1: N, 836

CC(O)C(O)Br

CC([OH2+])C(O)Br: O, 787
CC(O)C([OH2+])Br: O, 765

CSc1cc(N)on1

CSc1cc(N)o[nH+]1: N, 915
C[SH+]c1cc(N)on1: S, 812
CSc1cc([NH3+])on1: N, 810

CN(C)CC=NCC=O

C[NH+](C)CC=NCC=O: N, 984
CN(C)CC=[NH+]CC=O: N, 958